## Conformers (computed, gas phase, atoms numbered as in the SMILES, hydrogens last, ±0.1 kcal/mol)

### CC(=O)N[C@@H]1C[C@H]1SC[C@@H]1CCSCC[C@@H]1C=O

| conformer | shape | energy above the lowest (kcal/mol) |
| --- | --- | --- |
| 1 | C1-C2-N4-C5 177°; C2-N4-C5-C6 157°; C6-C7-S8-C9 148°; C7-S8-C9-C10 98°; S8-C9-C10-C11 -65° | 0.00 |
| 2 | C1-C2-N4-C5 178°; C2-N4-C5-C6 145°; C6-C7-S8-C9 141°; C7-S8-C9-C10 66°; S8-C9-C10-C11 -170° | 1.55 |
| 3 | C1-C2-N4-C5 175°; C2-N4-C5-C6 155°; C6-C7-S8-C9 146°; C7-S8-C9-C10 -155°; S8-C9-C10-C11 -58° | 2.72 |
| 4 | C1-C2-N4-C5 176°; C2-N4-C5-C6 143°; C6-C7-S8-C9 142°; C7-S8-C9-C10 -173°; S8-C9-C10-C11 -166° | 3.26 |
| 5 | C1-C2-N4-C5 172°; C2-N4-C5-C6 162°; C6-C7-S8-C9 147°; C7-S8-C9-C10 78°; S8-C9-C10-C11 -101° | 3.71 |

### Cl/C(=C/c1ccco1)C1CC1

| conformer | shape | energy above the lowest (kcal/mol) |
| --- | --- | --- |
| 1 | C2-C3-C4-C5 180°; Cl1-C2-C9-C10 -35° | 0.00 |
| 2 | C2-C3-C4-C5 -17°; Cl1-C2-C9-C10 58° | 1.64 |
| 3 | C2-C3-C4-C5 171°; Cl1-C2-C9-C10 57° | 2.21 |
| 4 | C2-C3-C4-C5 138°; Cl1-C2-C9-C10 164° | 5.65 |

### Cl/C(=C\c1ccco1)C1CC1

| conformer | shape | energy above the lowest (kcal/mol) |
| --- | --- | --- |
| 1 | C2-C3-C4-C5 2°; Cl1-C2-C9-C10 84° | 0.00 |
| 2 | C2-C3-C4-C5 178°; Cl1-C2-C9-C10 152° | 1.94 |